# Geometry and vibrations (calculated, gas phase, Å, at the energy minimum)

## C1CCC[C@H]2SCC[C@H]2CC1, C10H18S

29
C1CCC[C@H]2SCC[C@H]2CC1 C10H18S
H -2.239 -1.225 -0.875
S -0.718 -2.849 0.595
H -2.741 0.731 0.499
H -0.726 2.271 -1.194
C -1.296 2.104 -0.276
H 2.421 0.538 -0.492
H -0.936 -0.625 1.389
C 0.944 -0.762 0.303
C -2.150 0.844 -0.416
H 1.588 -3.462 0.961
H -0.375 3.106 1.401
H 2.579 -1.884 -0.591
H -0.879 -0.441 -1.622
H 1.529 2.674 0.084
C 1.107 1.807 0.599
C -0.571 -1.023 0.444
H -2.870 1.010 -1.221
H 1.106 -1.823 -1.563
H -1.984 2.948 -0.198
C -1.455 -0.491 -0.694
H 1.673 1.698 1.527
H 1.382 -0.853 1.304
C 0.993 -3.199 0.088
H 0.991 -4.038 -0.604
H 0.866 0.722 -1.250
C -0.351 2.119 0.934
C 1.489 -1.911 -0.543
C 1.349 0.587 -0.281
H -0.722 1.428 1.692

Frequencies (harmonic, cm-1): 64, 135, 169, 202, 225, 252, 258, 307, 354, 372, 426, 462, 496, 527, 568, 712, 730, 767, 783, 811, 837, 877, 891, 901, 939, 981, 1003, 1008, 1022, 1045, 1069, 1091, 1109, 1129, 1143, 1150, 1169, 1206, 1222, 1235, 1249, 1275, 1292, 1298, 1308, 1324, 1343, 1362, 1371, 1376, 1390, 1394, 1396, 1405, 1413, 1481, 1486, 1489, 1492, 1497, 1503, 1511, 1514, 3005, 3011, 3017, 3023, 3030, 3032, 3036, 3040, 3054, 3061, 3061, 3068, 3074, 3076, 3082, 3087, 3092, 3122
Zero-point energy: 699 kJ/mol
Entropy at 298.15 K (vibrations below 60 cm^-1 counted as 60): 415.7 J/(mol K)
Rotational constants (GHz): 1.614, 0.710, 0.562

## C1CCC[C@H]2SCCCC[C@H]2CC1, C12H22S

35
C1CCC[C@H]2SCCCC[C@H]2CC1 C12H22S
H -0.635 3.034 -2.612
C -0.546 2.802 -0.485
C -0.619 0.246 0.064
S 0.968 0.440 -2.245
C 0.824 0.109 -0.454
H -0.147 -3.354 0.782
C -1.496 -0.992 -0.209
H 0.114 -0.916 2.544
H -2.240 1.614 0.127
H -0.975 -3.372 2.315
H -1.090 -1.558 -1.052
C -1.337 1.489 -0.476
H 1.437 0.883 0.018
H -0.539 0.379 1.147
H 2.370 -0.811 1.732
H 0.198 2.810 0.317
H -2.178 -1.316 1.792
H 2.127 2.374 -1.495
C 1.490 -1.239 -0.182
H -1.230 3.623 -0.266
H 2.360 -2.497 1.277
H 0.477 4.141 -1.824
C -0.569 -2.704 1.554
H 0.915 -2.361 3.078
C 1.299 2.219 -2.190
H -1.675 1.276 -1.493
C 1.748 -1.591 1.282
C 0.120 3.107 -1.826
C 0.541 -1.854 2.187
H -2.474 -0.641 -0.545
H 0.914 -2.034 -0.659
H -2.520 -2.631 0.692
H 2.454 -1.228 -0.691
H 1.662 2.470 -3.187
C -1.747 -1.915 0.983

Frequencies (harmonic, cm-1): 70, 105, 138, 192, 201, 220, 228, 259, 267, 292, 340, 360, 362, 392, 455, 478, 489, 516, 568, 684, 701, 745, 769, 801, 822, 837, 857, 872, 888, 916, 947, 983, 992, 1009, 1035, 1042, 1058, 1087, 1107, 1112, 1122, 1144, 1147, 1160, 1180, 1205, 1226, 1229, 1264, 1265, 1284, 1286, 1304, 1320, 1325, 1334, 1348, 1371, 1373, 1374, 1389, 1390, 1394, 1396, 1401, 1402, 1413, 1464, 1482, 1485, 1488, 1491, 1494, 1498, 1499, 1514, 1517, 3006, 3015, 3016, 3018, 3021, 3022, 3023, 3028, 3031, 3033, 3041, 3046, 3055, 3057, 3063, 3064, 3069, 3071, 3072, 3082, 3089, 3096
Zero-point energy: 851 kJ/mol
Entropy at 298.15 K (vibrations below 60 cm^-1 counted as 60): 453.7 J/(mol K)
Rotational constants (GHz): 1.212, 0.476, 0.411

## C1CCC[C@H]2SCCCC[C@@H]2CC1, C12H22S

35
C1CCC[C@H]2SCCCC[C@@H]2CC1 C12H22S
C 0.253 1.772 0.745
H -1.902 -2.460 0.036
H -1.415 2.681 -0.262
H -2.003 -2.988 2.679
H 2.923 0.324 -2.340
H -0.373 -0.560 -1.098
C 1.471 1.863 -2.062
C -2.378 -0.962 2.181
H 1.298 -0.141 -2.788
H -0.568 -2.001 2.710
H -0.011 2.255 1.687
H 0.158 -0.051 1.818
C 1.738 -0.376 -0.711
H 2.231 -1.340 -0.861
H 2.080 2.433 -1.353
C -0.333 2.609 -0.387
C -0.204 0.313 0.853
H 0.990 -2.268 0.997
S -2.028 0.311 0.941
H -3.409 -1.245 1.968
H 1.737 2.240 -3.051
C -1.097 -2.679 0.741
H -0.605 1.260 -2.057
C 1.878 0.390 -2.027
H 0.056 3.624 -0.268
H 1.343 1.794 0.686
H -0.356 2.926 -2.488
H 2.309 0.117 0.080
H -2.359 -0.515 3.174
H 0.543 -2.731 -0.628
C -1.480 -2.195 2.141
C -0.016 2.144 -1.807
H -0.994 -3.765 0.772
C 0.295 -0.658 -0.240
C 0.229 -2.120 0.222

Frequencies (harmonic, cm-1): 62, 86, 129, 163, 170, 228, 241, 255, 270, 291, 348, 365, 384, 405, 434, 473, 480, 501, 577, 689, 739, 750, 764, 796, 806, 837, 839, 877, 892, 934, 952, 967, 999, 1010, 1026, 1039, 1057, 1090, 1103, 1116, 1126, 1133, 1143, 1161, 1176, 1206, 1218, 1236, 1251, 1266, 1282, 1289, 1300, 1316, 1320, 1331, 1347, 1366, 1374, 1383, 1390, 1392, 1393, 1397, 1399, 1408, 1414, 1479, 1481, 1486, 1489, 1489, 1494, 1499, 1507, 1512, 1514, 2994, 3008, 3018, 3022, 3025, 3026, 3029, 3033, 3036, 3045, 3047, 3048, 3055, 3057, 3062, 3066, 3068, 3070, 3077, 3082, 3088, 3098
Zero-point energy: 850 kJ/mol
Entropy at 298.15 K (vibrations below 60 cm^-1 counted as 60): 458.1 J/(mol K)
Rotational constants (GHz): 1.156, 0.532, 0.409

## C1CCCN(CCC[C@]23CCCC[C@H]2CCC3)CC1, C18H33N

52
C1CCCN(CCC[C@]23CCCC[C@H]2CCC3)CC1 C18H33N
H 4.835 -0.623 2.353
H 0.083 -0.027 -3.105
H -0.088 2.722 -2.963
H 0.721 0.518 2.875
C -3.439 3.391 -2.483
C 0.242 0.462 -2.129
H 1.086 1.145 -2.248
H -0.444 -3.980 2.127
C 1.640 -3.286 2.129
H -0.065 0.592 0.542
H -0.121 -1.403 -1.105
C 3.810 -0.990 2.418
C -1.087 2.344 -2.744
C 1.984 -2.181 1.118
H -4.078 0.389 -0.892
H 3.094 0.652 3.627
H 1.653 0.653 0.274
H -3.666 3.748 -3.489
N -0.915 1.275 -1.762
H 2.232 -3.175 3.037
C 3.440 -1.725 1.132
H -1.578 4.429 -2.681
C -1.936 3.503 -2.228
C 0.979 -1.054 1.427
H -0.780 -2.114 0.755
H 3.609 -1.053 0.284
H -5.084 2.056 -2.161
C -2.094 0.436 -1.606
C 0.136 -3.116 2.446
H -1.490 1.956 -3.696
H 1.282 -0.992 3.566
C 0.619 -0.601 -1.103
C 1.404 -0.321 2.710
H -3.953 4.069 -1.798
H 1.868 -4.272 1.725
C -4.008 1.981 -2.325
H -1.868 -0.299 -0.834
H 1.551 -1.054 -1.447
H 2.976 0.923 1.903
H -0.021 -3.013 3.519
H -3.886 1.427 -3.259
C -3.373 1.161 -1.204
C 2.850 0.166 2.681
H -2.294 -0.128 -2.537
H -1.029 -1.251 2.266
H 3.780 -1.680 3.264
H -3.182 1.782 -0.325
H -1.737 3.587 -1.159
H 1.751 -2.568 0.122
C -0.307 -1.843 1.701
C 0.800 -0.030 0.299
H 4.098 -2.584 0.984

Frequencies (harmonic, cm-1): 18, 31, 39, 79, 92, 99, 135, 138, 169, 206, 225, 249, 260, 284, 305, 312, 327, 344, 358, 372, 402, 418, 454, 476, 501, 528, 549, 589, 614, 662, 708, 725, 757, 760, 792, 806, 835, 846, 858, 876, 882, 905, 914, 922, 932, 939, 948, 972, 994, 1005, 1017, 1040, 1042, 1048, 1054, 1057, 1064, 1076, 1079, 1105, 1114, 1122, 1142, 1149, 1163, 1169, 1187, 1198, 1203, 1214, 1237, 1242, 1248, 1258, 1263, 1268, 1282, 1294, 1305, 1311, 1317, 1321, 1328, 1331, 1337, 1339, 1355, 1364, 1370, 1371, 1375, 1381, 1387, 1393, 1395, 1396, 1402, 1404, 1411, 1422, 1440, 1482, 1485, 1487, 1490, 1490, 1492, 1493, 1494, 1498, 1500, 1504, 1510, 1511, 1513, 1518, 1524, 2888, 2908, 2917, 3009, 3016, 3024, 3024, 3028, 3030, 3030, 3032, 3033, 3036, 3042, 3043, 3048, 3054, 3057, 3059, 3060, 3061, 3065, 3071, 3072, 3075, 3076, 3077, 3081, 3082, 3089, 3091, 3093, 3111
Zero-point energy: 1285 kJ/mol
Entropy at 298.15 K (vibrations below 60 cm^-1 counted as 60): 574.9 J/(mol K)
Rotational constants (GHz): 0.785, 0.165, 0.156

## C1CCCN(CCC[C@]23CCCC[C@@H]2CCC3)CC1, C18H33N

52
C1CCCN(CCC[C@]23CCCC[C@@H]2CCC3)CC1 C18H33N
H 3.240 0.340 -1.069
H 0.959 -1.189 3.652
H 1.146 1.751 0.591
H 2.513 -3.281 2.304
C 1.938 -0.307 0.552
C 2.069 -1.237 1.773
H -4.065 3.017 -0.084
H -0.708 0.289 -3.330
H 4.619 -1.733 -1.105
H -0.431 0.790 2.103
H 0.834 -1.784 -0.607
H 0.852 1.125 -1.487
H -0.877 2.283 -2.073
H -0.920 -1.180 -2.384
N -1.764 0.490 -1.502
H 2.928 -2.108 -1.346
C -3.042 -0.161 -1.737
H 1.427 -0.268 -2.375
H -4.631 1.286 -1.510
H 2.484 1.439 1.687
C 0.770 -0.722 -0.360
H -2.612 2.261 -2.310
H 3.906 -3.708 0.243
C 1.578 1.005 1.259
H -3.067 0.306 0.893
C 2.394 -2.673 1.404
H -1.166 2.222 0.373
H 4.514 -2.399 1.239
C -0.707 -0.111 -2.304
H 0.797 1.151 3.296
H -0.170 -0.588 0.177
C 3.688 -2.695 0.585
H -0.026 -1.509 2.235
C 0.601 0.586 2.386
C 0.825 -0.933 2.602
H -4.698 0.928 1.085
H 1.574 -3.116 0.834
C -4.195 0.457 -0.948
H -3.241 2.785 1.441
H 2.931 -0.852 2.335
H -2.923 -1.205 -1.437
H 4.042 0.082 0.471
C -3.309 2.406 0.420
C -1.812 1.945 -1.625
C 3.268 -0.315 -0.196
C 3.647 -1.739 -0.610
C 0.665 0.063 -1.665
H -3.306 -0.164 -2.809
C -3.816 0.964 0.445
H -1.784 3.689 -0.373
C -1.961 2.615 -0.264
H -4.978 -0.299 -0.874

Frequencies (harmonic, cm-1): 27, 31, 51, 64, 114, 134, 138, 176, 188, 199, 228, 258, 282, 306, 311, 333, 334, 346, 359, 391, 423, 434, 449, 484, 505, 513, 522, 558, 590, 631, 733, 744, 768, 784, 809, 821, 832, 851, 855, 867, 883, 902, 908, 912, 923, 936, 947, 963, 989, 992, 1016, 1019, 1032, 1035, 1050, 1071, 1078, 1087, 1089, 1108, 1112, 1129, 1134, 1136, 1149, 1162, 1173, 1194, 1208, 1217, 1227, 1238, 1249, 1259, 1266, 1275, 1285, 1289, 1295, 1303, 1308, 1325, 1327, 1332, 1334, 1338, 1351, 1358, 1366, 1371, 1377, 1380, 1385, 1387, 1395, 1397, 1399, 1403, 1409, 1413, 1433, 1477, 1482, 1486, 1487, 1492, 1494, 1495, 1497, 1498, 1500, 1504, 1507, 1509, 1516, 1521, 1522, 2912, 2937, 2964, 2966, 3011, 3012, 3016, 3025, 3026, 3028, 3029, 3030, 3032, 3035, 3040, 3042, 3046, 3049, 3058, 3060, 3065, 3066, 3068, 3071, 3072, 3074, 3078, 3078, 3080, 3082, 3089, 3091, 3108
Zero-point energy: 1285 kJ/mol
Entropy at 298.15 K (vibrations below 60 cm^-1 counted as 60): 565.9 J/(mol K)
Rotational constants (GHz): 0.679, 0.213, 0.195

## C1CCCNCCC1, C7H15N

23
C1CCCNCCC1 C7H15N
C 0.585 1.700 0.817
H 1.199 -2.173 -1.096
C 0.926 -1.762 -0.119
H 0.062 1.618 -1.282
N 1.008 0.349 1.149
C 1.598 -0.402 0.045
H 1.423 2.359 0.544
H 0.126 2.120 1.714
H 1.476 0.169 -0.876
H -2.305 -1.088 -1.085
H -2.433 1.139 -0.735
C -0.436 1.733 -0.317
C -1.324 -0.675 -0.843
H 1.626 0.365 1.946
H 2.675 -0.533 0.176
H -1.866 0.584 0.824
H -0.858 2.740 -0.326
C -0.594 -1.712 0.020
C -1.571 0.710 -0.221
H -0.977 -2.704 -0.229
H -0.810 -0.553 -1.803
H -0.847 -1.532 1.065
H 1.317 -2.453 0.631

Frequencies (harmonic, cm-1): 123, 150, 218, 245, 312, 323, 385, 428, 500, 546, 664, 728, 773, 828, 861, 867, 904, 947, 1000, 1008, 1032, 1057, 1114, 1130, 1166, 1179, 1197, 1221, 1270, 1284, 1291, 1314, 1325, 1374, 1381, 1386, 1396, 1401, 1407, 1417, 1478, 1479, 1486, 1492, 1495, 1504, 1513, 1523, 2942, 3008, 3013, 3022, 3025, 3032, 3037, 3050, 3056, 3062, 3069, 3072, 3086, 3092, 3568
Zero-point energy: 570 kJ/mol
Entropy at 298.15 K (vibrations below 60 cm^-1 counted as 60): 360.4 J/(mol K)
Rotational constants (GHz): 2.513, 2.120, 1.336